Reaction thermochemistry, calculated (isolated molecules, 298.15 K, from a machine-learned potential, ±0.03 eV)

reaction: type | reaction enthalpy (eV)
- Cc1ccc(C(=N)C[N+](=O)[O-])cc1 + 3 hydrogen, [H][H] = Cc1ccc(C(=N)CN)cc1 + 2 water, O: reduction of the nitro group with hydrogen | -4.587
- Cc1ccc(C(=N)C[N+](=O)[O-])cc1 + chlorine, ClCl = N=C(C[N+](=O)[O-])c1ccc(CCl)cc1 + hydrogen chloride, Cl: chlorination of a saturated carbon | -1.148
- CP(C)c1ncno1 + chlorine, ClCl = CP(C)c1nc(Cl)no1 + hydrogen chloride, Cl: chlorination of the aromatic ring | -1.112
- CP(C)c1ncno1 + chlorine, ClCl = CP(CCl)c1ncno1 + hydrogen chloride, Cl: chlorination of a saturated carbon | -1.106